# Torsional profiles (computed, gas phase, the rest relaxed at each angle, atoms numbered as in the SMILES, hydrogens last, ±0.4 kJ/mol)

## O=C1C=CC[C@@H](CF)C1

C5-C6-C7-F8 angle (degrees),energy (kJ/mol)
-165,5
-150,9
-135,13
-120,15
-105,13
-90,8
-75,2
-60,0
-45,2
-30,8
-15,15
0,19
15,20
30,16
45,11
60,9
75,10
90,14
105,18
120,20
135,18
150,13
165,7
180,4

## CC(=S)C=O

C1-C2-C4-O5 angle (degrees),energy (kJ/mol)
-165,24
-150,24
-135,25
-120,25
-105,25
-90,23
-75,19
-60,14
-45,9
-30,4
-15,1
0,0
15,1
30,4
45,9
60,14
75,19
90,23
105,25
120,25
135,25
150,24
165,24
180,24

## CS(=O)(=O)[C@@H]1CCN1

C1-S2-C5-C6 angle (degrees),energy (kJ/mol)
-165,15
-150,20
-135,23
-120,21
-105,15
-90,11
-75,11
-60,13
-45,19
-30,25
-15,27
0,23
15,15
30,7
45,1
60,0
75,3
90,8
105,12
120,11
135,7
150,4
165,5
180,9

## C#CCCc1ccccc1

C3-C4-C5-C6 angle (degrees),energy (kJ/mol)
-165,5
-150,5
-135,4
-120,2
-105,0
-90,0
-75,0
-60,2
-45,4
-30,5
-15,5
0,5
15,5
30,5
45,4
60,2
75,0
90,0
105,0
120,2
135,4
150,5
165,5
180,5

## CC(=C=O)c1ccc(C(F)(F)F)cc1

C7-C8-C9-F10 angle (degrees),energy (kJ/mol)
-165,0
-150,0
-135,0
-120,0
-105,0
-90,0
-75,0
-60,0
-45,0
-30,0
-15,0
0,0
15,0
30,0
45,0
60,0
75,0
90,0
105,0
120,0
135,0
150,0
165,0
180,0